Effects of one substituent, computed (isolated molecules, 298.15 K, machine-learned potential, ±3 kJ/mol):

Bond dissociation enthalpy:

| substituent | molecule | product | bond dissociation enthalpy (kJ/mol) |
| --- | --- | --- | --- |
| carbamoyl | NC(=O)c1cccc(C(=O)NCC(F)(F)F)c1 | NC(=O)c1[c]ccc(C(=O)NCC(F)(F)F)c1 + [H] | 465.0 |
| tert-butyl | CC(C)(C)c1cccc(C(=O)NCC(F)(F)F)c1 | CC(C)(C)c1[c]ccc(C(=O)NCC(F)(F)F)c1 + [H] | 467.2 |
| acetyl | CC(=O)c1cccc(C(=O)NCC(F)(F)F)c1 | CC(=O)c1[c]ccc(C(=O)NCC(F)(F)F)c1 + [H] | 469.4 |
| vinyl | C=Cc1cccc(C(=O)NCC(F)(F)F)c1 | C=Cc1[c]ccc(C(=O)NCC(F)(F)F)c1 + [H] | 470.6 |
| ethyl | CCc1cccc(C(=O)NCC(F)(F)F)c1 | CCc1[c]ccc(C(=O)NCC(F)(F)F)c1 + [H] | 472.1 |
| methoxy | COc1cccc(C(=O)NCC(F)(F)F)c1 | COc1[c]ccc(C(=O)NCC(F)(F)F)c1 + [H] | 475.2 |
| carboxy | O=C(O)c1cccc(C(=O)NCC(F)(F)F)c1 | O=C(O)c1[c]ccc(C(=O)NCC(F)(F)F)c1 + [H] | 477.8 |
| hydroxy | O=C(NCC(F)(F)F)c1cccc(O)c1 | O=C(NCC(F)(F)F)c1cc[c]c(O)c1 + [H] | 477.9 |
| acetoxy | CC(=O)Oc1cccc(C(=O)NCC(F)(F)F)c1 | CC(=O)Oc1[c]ccc(C(=O)NCC(F)(F)F)c1 + [H] | 479.2 |
| chloro | O=C(NCC(F)(F)F)c1cccc(Cl)c1 | O=C(NCC(F)(F)F)c1cc[c]c(Cl)c1 + [H] | 480.2 |
| methylsulfonyl | CS(=O)(=O)c1cccc(C(=O)NCC(F)(F)F)c1 | CS(=O)(=O)c1[c]ccc(C(=O)NCC(F)(F)F)c1 + [H] | 480.2 |
| fluoro | O=C(NCC(F)(F)F)c1cccc(F)c1 | O=C(NCC(F)(F)F)c1cc[c]c(F)c1 + [H] | 483.6 |

| substituent | molecule | product | bond dissociation enthalpy (kJ/mol) |
| --- | --- | --- | --- |
| 4-chlorophenyl | CP(C)CNC(=O)C(N)c1ccc(Cl)cc1 | CP(C)CNC(=O)[C](N)c1ccc(Cl)cc1 + [H] | 329.3 |
| 4-methylphenyl | Cc1ccc(C(N)C(=O)NCP(C)C)cc1 | Cc1ccc([C](N)C(=O)NCP(C)C)cc1 + [H] | 337.0 |
| trifluoromethyl | CP(C)CNC(=O)C(N)C(F)(F)F | CP(C)CNC(=O)[C](N)C(F)(F)F + [H] | 349.7 |
| aminomethyl | CP(C)CNC(=O)C(N)CN | CP(C)CNC(=O)[C](N)CN + [H] | 357.0 |
| methoxymethyl | COCC(N)C(=O)NCP(C)C | COC[C](N)C(=O)NCP(C)C + [H] | 360.3 |
| H | CP(C)CNC(=O)CN | CP(C)CNC(=O)[CH]N + [H] | 368.9 |

Imine formation with methylamine with CN:

| substituent | molecule | product | reaction enthalpy (kJ/mol) |
| --- | --- | --- | --- |
| methylsulfonyl | CS(=O)(=O)CC(=O)Cc1ccc(N)cc1 | CN=C(Cc1ccc(N)cc1)CS(C)(=O)=O + O | -8.1 |
| H | CC(=O)Cc1ccc(N)cc1 | CN=C(C)Cc1ccc(N)cc1 + O | -2.1 |
| carbamoyl | NC(=O)CC(=O)Cc1ccc(N)cc1 | CN=C(CC(N)=O)Cc1ccc(N)cc1 + O | -1.4 |
| 2-thienyl | Nc1ccc(CC(=O)Cc2cccs2)cc1 | CN=C(Cc1ccc(N)cc1)Cc1cccs1 + O | -1.0 |
| phenyl | Nc1ccc(CC(=O)Cc2ccccc2)cc1 | CN=C(Cc1ccccc1)Cc1ccc(N)cc1 + O | 0.9 |
| 4-fluorophenyl | Nc1ccc(CC(=O)Cc2ccc(F)cc2)cc1 | CN=C(Cc1ccc(N)cc1)Cc1ccc(F)cc1 + O | 1.1 |
| 4-pyridyl | Nc1ccc(CC(=O)Cc2ccncc2)cc1 | CN=C(Cc1ccncc1)Cc1ccc(N)cc1 + O | 1.8 |